Bonds broken and formed (computed, gas phase, 298.15 K, bond dissociation enthalpies in kcal/mol, ±0.6 kcal/mol)

CC(=O)Nc1nc(OC(C)=O)c[nH]1 + [H][H] -> CC(=O)Oc1c[nH]cn1 + CC(N)=O; broken C-N in CC(=O)Nc1nc(OC(C)=O)c[nH]1 121.2, H-H in [H][H] 104.1; formed C-H in CC(=O)Oc1c[nH]cn1 117.6, N-H in CC(N)=O 111.6; ΔH 225.3 - 229.2 = -3.9 kcal/mol